Computed geometry and vibrations (isolated molecules, Å, at the energy minimum)

CC(=O)NCCc1cccc(C#N)c1, C11H12N2O

Vibrational wavenumbers, cm⁻¹: 15, 27, 36, 57, 97, 117, 150, 157, 244, 292, 348, 387, 398, 412, 454, 462, 486, 543, 561, 614, 629, 663, 709, 720, 804, 841, 892, 915, 933, 938, 993, 1001, 1011, 1017, 1059, 1064, 1117, 1136, 1174, 1189, 1216, 1268, 1273, 1308, 1319, 1345, 1369, 1402, 1409, 1464, 1479, 1479, 1494, 1499, 1522, 1554, 1631, 1652, 1746, 2280, 3057, 3058, 3065, 3114, 3126, 3141, 3149, 3174, 3188, 3200, 3215, 3664
Zero-point energy: 5.735 eV
Entropy at 298.15 K (vibrations below 60 cm^-1 counted as 60): 492.4 J/(mol K)
Rotational constants (GHz): 0.942, 0.485, 0.354

26
CC(=O)NCCc1cccc(C#N)c1
H -2.5601 1.5030 1.7157
H 1.9771 -1.9915 0.7946
C -0.6883 0.6642 2.4507
C 1.3048 -1.1325 0.8021
C -1.7204 1.7592 2.3577
H -0.4375 -2.3694 1.1665
N -0.0713 3.4804 -2.7415
C 0.1851 0.0165 -3.1985
C 0.1255 2.3640 -2.5037
H 0.9589 -2.7300 -1.3751
H 0.2848 -2.0725 -3.6544
C 0.0555 -1.5050 1.6097
N -0.9142 -0.4325 1.6793
C 0.7465 0.6094 -0.9158
C 0.4073 -1.3185 -2.8904
C 0.7884 -1.6858 -1.6047
H -1.6616 -0.4044 1.0114
H -2.0838 1.9756 3.3592
H -1.2401 2.6585 1.9777
H 0.8854 1.3707 -0.1597
O 0.2892 0.7495 3.1746
H -0.1132 0.3169 -4.1919
H 1.8095 -0.3169 1.3174
H 0.3528 -1.7587 2.6254
C 0.3572 0.9799 -2.2041
C 0.9621 -0.7298 -0.6022

CC(C)[C@H]1C[C@@H](S)N(C(=O)O)C[C@H]1S(N)(=O)=O, C9H18N2O4S2

Vibrational wavenumbers, cm⁻¹: 39, 46, 61, 99, 101, 108, 137, 142, 176, 214, 218, 229, 238, 256, 274, 282, 297, 311, 331, 380, 406, 422, 427, 452, 479, 496, 521, 543, 550, 591, 617, 634, 650, 719, 751, 779, 814, 868, 884, 889, 934, 940, 952, 978, 992, 1007, 1066, 1079, 1091, 1106, 1122, 1160, 1167, 1180, 1193, 1205, 1207, 1254, 1267, 1299, 1309, 1318, 1333, 1350, 1351, 1383, 1392, 1403, 1405, 1409, 1417, 1426, 1489, 1491, 1501, 1507, 1509, 1516, 1527, 1592, 1794, 2705, 2992, 3026, 3029, 3036, 3061, 3069, 3088, 3100, 3107, 3121, 3128, 3142, 3147, 3176, 3538, 3652, 3808
Zero-point energy: 7.810 eV
Entropy at 298.15 K (vibrations below 60 cm^-1 counted as 60): 571.9 J/(mol K)
Rotational constants (GHz): 0.512, 0.284, 0.251

35
CC(C)[C@H]1C[C@@H](S)N(C(=O)O)C[C@H]1S(N)(=O)=O
S 2.8378 -1.1908 -2.0366
H 0.9378 -2.1115 0.3003
C 0.2987 3.2258 0.1392
C -0.5705 -0.5884 0.6792
S -0.0374 -0.7446 2.3822
H -2.2116 1.4222 1.6821
C -0.1119 0.7315 0.0050
O 1.3872 -0.6098 2.4169
H -0.1048 3.3086 -0.8730
N -0.4009 -2.3162 2.7087
H -0.6219 -2.3034 -4.2976
H 0.2632 1.8829 1.7972
N 0.1559 -1.4446 -1.4931
H -1.8635 3.1382 1.7776
O -1.3194 -3.0065 -2.2720
H -2.2947 2.4263 0.2233
H -0.7121 -2.6413 -0.0545
H -1.0813 -2.3826 3.4514
C 1.1836 -0.4632 -1.7702
C -0.2732 2.0038 0.8541
H 1.3844 3.2034 0.0743
H 0.0221 4.1306 0.6795
H 0.9040 0.0716 -2.6720
O -0.8782 0.0577 3.2130
C -0.4861 -2.1479 -2.4563
C -1.7494 2.2521 1.1542
H -0.7988 0.8548 -0.8418
H 0.4295 -2.8625 2.8861
H 1.9557 0.1216 0.1773
H -1.6584 -0.6286 0.7335
H 1.7102 1.4322 -0.9635
C -0.0293 -1.8020 -0.1053
O -0.0908 -1.7683 -3.6981
C 1.2817 0.5075 -0.5892
H 2.5424 -1.7587 -3.2117

Br[C@H]1CC[C@H]2CCCC[C@]23CNCC[C@H]13, C13H22BrN

Vibrational wavenumbers, cm⁻¹: 54, 95, 146, 170, 176, 202, 219, 238, 282, 289, 319, 380, 384, 406, 418, 442, 467, 504, 536, 545, 584, 652, 691, 753, 784, 801, 837, 845, 876, 887, 911, 919, 935, 955, 974, 996, 1014, 1018, 1041, 1053, 1083, 1089, 1095, 1113, 1133, 1138, 1148, 1168, 1175, 1187, 1206, 1219, 1220, 1243, 1258, 1271, 1289, 1300, 1313, 1322, 1329, 1334, 1352, 1364, 1368, 1371, 1377, 1384, 1388, 1397, 1403, 1406, 1428, 1485, 1491, 1491, 1495, 1500, 1502, 1505, 1507, 1518, 1519, 2940, 2948, 2997, 3016, 3022, 3030, 3032, 3036, 3042, 3046, 3054, 3062, 3066, 3072, 3080, 3084, 3092, 3094, 3102, 3110, 3112, 3537
Zero-point energy: 9.191 eV
Entropy at 298.15 K (vibrations below 60 cm^-1 counted as 60): 474.2 J/(mol K)
Rotational constants (GHz): 0.728, 0.335, 0.273

37
Br[C@H]1CC[C@H]2CCCC[C@]23CNCC[C@H]13
H -2.0227 -2.9780 0.5973
C -0.2196 -1.9576 1.2178
Br -3.4512 -1.4132 -1.4381
C 2.6644 0.7742 -0.2753
C -1.3014 -2.2687 0.1934
H -2.6155 1.1523 -1.7749
N -0.8858 2.4478 0.8118
H -0.8706 -2.7183 -0.7039
C -1.0421 0.0343 -0.8059
H -2.5238 -0.5689 0.6764
C -1.7269 1.3537 -1.1784
H -1.0479 1.9473 -1.7910
H 3.7840 -1.0199 0.1728
C 1.7578 -1.5848 -0.3389
C 3.0014 -0.7018 -0.5179
C 0.8126 -0.9643 0.6897
H -0.9114 0.6506 1.9508
H -0.6654 -0.4306 -1.7227
H -2.5445 3.1127 -0.2525
H 1.1481 0.7890 -1.7826
H 1.0422 2.1492 -0.6809
H 2.7630 1.0138 0.7860
H 1.4292 -0.6658 1.5454
H -1.0974 3.0444 1.5995
C -2.0962 2.1671 0.0507
C -1.9978 -0.9793 -0.1832
H 3.4012 -0.8294 -1.5251
H 0.2884 -2.8775 1.5145
C -0.2523 1.2234 1.2810
H -0.6937 -1.5613 2.1192
H 3.3741 1.4159 -0.7975
H 1.2381 -1.6966 -1.2932
H 2.0467 -2.5898 -0.0262
C 0.1832 0.3283 0.1110
H -2.8486 1.6266 0.6459
H 0.6353 1.4947 1.8573
C 1.2448 1.0807 -0.7323

Br[C@H]1CC[C@H]2CCCC[C@@]23CNCC[C@H]13, C13H22BrN

Vibrational wavenumbers, cm⁻¹: 69, 118, 136, 150, 165, 213, 231, 236, 305, 325, 331, 360, 390, 413, 426, 460, 480, 501, 532, 565, 568, 589, 698, 718, 793, 812, 838, 852, 872, 887, 899, 913, 934, 969, 972, 980, 1014, 1019, 1041, 1050, 1090, 1098, 1106, 1114, 1126, 1163, 1169, 1172, 1178, 1189, 1201, 1205, 1232, 1249, 1256, 1271, 1289, 1302, 1308, 1317, 1337, 1344, 1353, 1358, 1359, 1367, 1370, 1377, 1391, 1397, 1420, 1435, 1445, 1485, 1488, 1489, 1493, 1498, 1501, 1511, 1511, 1516, 1529, 2932, 2932, 2962, 2978, 3017, 3018, 3032, 3039, 3041, 3053, 3060, 3068, 3075, 3079, 3083, 3084, 3097, 3110, 3112, 3114, 3124, 3542
Zero-point energy: 9.199 eV
Entropy at 298.15 K (vibrations below 60 cm^-1 counted as 60): 471.3 J/(mol K)
Rotational constants (GHz): 0.748, 0.318, 0.263

37
Br[C@H]1CC[C@H]2CCCC[C@@]23CNCC[C@H]13
C 0.9601 -1.1474 0.7572
H -0.9383 1.7758 2.7594
H 0.6492 -3.2247 -1.0339
H 0.2243 -1.8725 1.1408
C -2.1470 0.0390 0.9363
Br -2.5380 -0.6195 -3.2268
C -0.8109 0.7590 0.8662
H -1.0134 -1.6547 -0.6239
H 2.0902 -2.7846 -1.9602
H -2.8120 0.5306 1.6478
H -0.0939 -1.9172 -2.8904
H 1.9994 0.5765 -1.0830
H 2.5447 2.5073 0.3856
C -0.1841 1.2664 2.1556
C -0.5456 -0.7888 -1.1111
H 0.2014 0.4446 2.7630
H -2.0199 -0.9885 1.2834
C 0.2115 -0.0274 0.0151
C 1.2987 -2.3846 -1.3271
C -2.7849 0.0697 -0.4701
H 1.5201 -0.7721 1.6103
C 1.2293 1.0238 -0.4601
H 0.7090 1.7767 -1.0609
H -3.4010 0.9625 -0.5829
H -1.0198 1.6724 0.2919
C 0.4394 -1.3883 -2.1011
C -1.7172 0.0541 -1.5778
H 1.4741 2.5746 2.6684
H -1.4031 1.0566 -1.8578
H 2.4867 -2.4263 0.3259
H 1.0562 -0.6233 -2.5728
N 1.9192 -1.7509 -0.1665
C 1.9056 1.6976 0.7417
H 0.4480 3.1457 1.3683
H 2.5742 0.9762 1.2146
H -3.4391 -0.7909 -0.6060
C 0.9267 2.2527 1.7812

C=C[C@H]([SiH3])S/C=C/c1cccs1, C9H12S2Si

Vibrational wavenumbers, cm⁻¹: 23, 30, 43, 80, 97, 105, 129, 152, 212, 239, 259, 291, 319, 398, 422, 502, 561, 580, 617, 622, 636, 694, 705, 762, 770, 806, 838, 848, 861, 878, 914, 931, 933, 954, 961, 963, 965, 1018, 1063, 1099, 1128, 1136, 1215, 1235, 1246, 1282, 1315, 1321, 1386, 1454, 1472, 1555, 1646, 1674, 2258, 2266, 2268, 3046, 3141, 3146, 3151, 3160, 3210, 3226, 3238, 3254
Zero-point energy: 4.817 eV
Entropy at 298.15 K (vibrations below 60 cm^-1 counted as 60): 504.9 J/(mol K)
Rotational constants (GHz): 1.637, 0.247, 0.220

24
C=C[C@H]([SiH3])S/C=C/c1cccs1
C -1.8656 1.4613 -1.1660
C -0.4534 -0.3706 -0.2785
C -1.6682 3.6065 -2.3912
H -2.5468 -0.3046 -0.1423
C 2.3929 -1.3968 0.5315
H 3.9472 -0.0727 0.0114
H 2.8517 0.4692 1.3998
S -0.2901 -1.9656 0.4121
H 0.4688 0.1108 -0.5872
C -1.6507 0.1975 -0.4889
C -2.9503 3.3503 -1.9984
H -1.2966 4.4574 -2.9364
H 0.3606 -3.7303 3.1207
C 3.1012 -0.2731 0.6526
C -3.0633 2.1202 -1.2991
Si 1.5461 -3.3578 2.3274
H 2.6495 -2.1192 -0.2365
H 1.8503 -4.4213 1.3517
H 2.7051 -3.1522 3.2150
H -3.9875 1.7291 -0.9006
H -3.7778 4.0111 -2.2034
C 1.2253 -1.7469 1.3950
S -0.5959 2.3557 -1.9187
H 1.0475 -0.9580 2.1299

CC(=O)Nc1cc(N(C)c2nnno2)c(C#N)c(CC(F)(F)F)n1, C12H10F3N7O2

Vibrational wavenumbers, cm⁻¹: 24, 28, 33, 42, 46, 56, 60, 67, 86, 108, 117, 135, 150, 167, 214, 227, 243, 259, 268, 288, 309, 328, 342, 363, 376, 451, 481, 510, 531, 532, 540, 573, 581, 604, 625, 640, 646, 652, 663, 706, 720, 759, 766, 778, 822, 862, 916, 934, 959, 989, 1004, 1009, 1036, 1052, 1062, 1097, 1128, 1154, 1160, 1187, 1196, 1228, 1242, 1276, 1285, 1291, 1323, 1373, 1401, 1411, 1428, 1449, 1458, 1469, 1478, 1485, 1486, 1491, 1494, 1520, 1557, 1613, 1617, 1648, 1780, 2277, 3054, 3068, 3092, 3127, 3152, 3157, 3175, 3179, 3263, 3615
Zero-point energy: 6.362 eV
Entropy at 298.15 K (vibrations below 60 cm^-1 counted as 60): 666.0 J/(mol K)
Rotational constants (GHz): 0.292, 0.174, 0.116

34
CC(=O)Nc1cc(N(C)c2nnno2)c(C#N)c(CC(F)(F)F)n1
C 0.0016 -0.8062 -2.8247
F 1.3355 3.2968 -4.0559
H 1.8122 0.9017 -3.3143
H -2.2655 -2.6070 -2.3252
C 0.9768 0.8738 -1.3270
F -0.4377 2.2296 -3.4500
C 0.7430 2.6919 -3.0237
F 0.4931 3.6232 -2.1005
C -1.2750 -2.9933 0.2657
H -2.4731 -0.8863 -1.9444
N -2.1487 -3.9731 0.2617
H 2.5506 2.0327 -2.1603
N 1.2351 1.3694 -0.1233
N -1.6679 -4.8240 1.2159
H 0.6394 2.9768 4.4089
N -0.0979 -1.2706 -3.8815
H 2.2122 2.1792 4.3263
C 0.5892 1.0921 3.4113
C -0.4468 -0.8332 -0.3975
H 0.9632 1.5738 5.4391
O -0.2943 -3.1500 1.1320
H -0.6234 -0.7222 1.7519
N -1.3137 -1.9273 -0.5621
N -0.6231 -4.4330 1.7584
C 1.1453 2.0132 4.4652
C 0.6713 0.7853 0.9390
O -0.1724 0.1824 3.6557
N 1.0166 1.3971 2.1330
C -2.4203 -1.8861 -1.5273
H 1.6349 2.1825 2.0106
H -3.3461 -2.1159 -1.0067
C 1.6176 1.5816 -2.4872
C 0.1540 -0.2425 -1.5219
C -0.1858 -0.3122 0.8588